Computed conformers (gas phase, atoms numbered as in the SMILES, hydrogens last, machine-learned potential, ±0.1 kcal/mol)

C[Si](C)(C)[C@@H](O)C(=O)CS(C)(=O)=O:

conformer	shape	relative energy (kcal/mol)
1	C1-Si2-C5-O6 -66°; Si2-C5-O6-H24 180°; Si2-C5-C7-O8 76°; C5-C7-C9-S10 -91°; C7-C9-S10-C11 -69°; hydrogen bond O6-H···O13 1.98 Å	0.00
2	C1-Si2-C5-O6 -64°; Si2-C5-O6-H24 119°; Si2-C5-C7-O8 -109°; C5-C7-C9-S10 -126°; C7-C9-S10-C11 -69°; hydrogen bond O6-H···O8 2.02 Å	0.66
3	C1-Si2-C5-O6 172°; Si2-C5-O6-H24 121°; Si2-C5-C7-O8 -108°; C5-C7-C9-S10 97°; C7-C9-S10-C11 66°; hydrogen bond O6-H···O8 2.03 Å	1.50
4	C1-Si2-C5-O6 30°; Si2-C5-O6-H24 64°; Si2-C5-C7-O8 42°; C5-C7-C9-S10 86°; C7-C9-S10-C11 66°; hydrogen bond O6-H···O12 1.99 Å	1.63

F[C@@H]1CCC[C@@H](Cl)O1:

conformer	shape	relative energy (kcal/mol)
1	F1 on C2 equatorial; Cl7 on C6 axial	0.00
2	F1 on C2 axial; Cl7 on C6 equatorial	0.26
3	differs in other angles	1.31
4	differs in other angles	4.73

16
F[C@@H]1CCC[C@@H](Cl)O1 conformer 1, 0.00 kcal/mol
F 1.0229 -2.2981 1.1714
C 0.3598 -1.4072 0.3841
C 1.3155 -0.3856 -0.1751
C 0.5271 0.6980 -0.9052
C -0.5229 1.2776 0.0318
C -1.3596 0.1783 0.6573
Cl -2.4850 -0.5134 -0.6006
O -0.5966 -0.8205 1.2384
H -0.1562 -1.9690 -0.3979
H 1.8727 0.0381 0.6619
H 2.0195 -0.8857 -0.8384
H 0.0383 0.2744 -1.7841
H 1.1953 1.4830 -1.2542
H -1.1775 1.9810 -0.4785
H -0.0335 1.8030 0.8554
H -2.0198 0.5461 1.4338

16
F[C@@H]1CCC[C@@H](Cl)O1 conformer 2, 0.26 kcal/mol
F -1.1920 1.1515 1.5060
C -0.7795 1.3074 0.1878
C -1.2614 0.1146 -0.6054
C -0.5139 -1.1448 -0.1883
C 0.9890 -0.8885 -0.2553
C 1.3188 0.3258 0.5807
Cl 3.0323 0.7508 0.4371
O 0.5987 1.4696 0.1602
H -1.1908 2.2494 -0.1650
H -2.3362 0.0137 -0.4633
H -1.0784 0.3296 -1.6594
H -0.7970 -1.4198 0.8289
H -0.7837 -1.9777 -0.8354
H 1.5587 -1.7396 0.1142
H 1.3003 -0.6903 -1.2821
H 1.1351 0.1485 1.6393

16
F[C@@H]1CCC[C@@H](Cl)O1 conformer 3, 1.31 kcal/mol
F 2.0385 -0.6123 -0.5101
C 1.1424 -0.8454 0.5273
C -0.1562 -1.3265 -0.0654
C -0.7756 -0.2582 -0.9780
C -0.2877 1.1437 -0.5980
C 0.0409 1.2311 0.8730
Cl -1.4739 0.9868 1.8513
O 1.0204 0.3232 1.2747
H 1.6158 -1.5704 1.1831
H 0.0372 -2.2503 -0.6062
H -0.8222 -1.5567 0.7647
H -0.5150 -0.4523 -2.0162
H -1.8594 -0.3089 -0.8989
H 0.6336 1.3791 -1.1313
H -1.0258 1.9040 -0.8428
H 0.3872 2.2130 1.1730

16
F[C@@H]1CCC[C@@H](Cl)O1 conformer 4, 4.73 kcal/mol
F 0.6620 2.1753 -1.2290
C -0.0910 1.0136 -1.1686
C -0.8464 0.9953 0.1504
C -1.0888 -0.4492 0.5719
C 0.2536 -1.1725 0.7595
C 1.3106 -0.5033 -0.1074
Cl 2.6331 -1.6122 -0.4909
O 0.7449 -0.0844 -1.3316
H -0.7434 1.0181 -2.0384
H -1.7756 1.5495 0.0377
H -0.2454 1.5163 0.8970
H -1.6695 -0.9525 -0.2009
H -1.6749 -0.4871 1.4876
H 0.1716 -2.2191 0.4752
H 0.5851 -1.1345 1.7970
H 1.7741 0.3467 0.3904

F[C@@H]1CCC[C@H](Cl)O1:

conformer	shape	relative energy (kcal/mol)
1	F1 on C2 axial; Cl7 on C6 axial	0.00
2	F1 on C2 equatorial; Cl7 on C6 equatorial	2.92
3	differs in other angles	4.13

16
F[C@@H]1CCC[C@H](Cl)O1 conformer 1, 0.00 kcal/mol
F -0.5015 1.8751 -1.1838
C 0.3348 1.4929 -0.1539
C 1.1857 0.3395 -0.6310
C 0.3480 -0.9243 -0.7572
C -0.3126 -1.1938 0.5854
C -1.1240 0.0040 1.0365
Cl -2.6619 0.0920 0.0902
O -0.4220 1.2116 0.9838
H 0.9225 2.3671 0.1152
H 1.6431 0.6257 -1.5763
H 1.9842 0.1893 0.0983
H -0.4134 -0.7918 -1.5258
H 0.9713 -1.7673 -1.0500
H 0.4558 -1.3643 1.3443
H -0.9602 -2.0670 0.5583
H -1.4498 -0.0887 2.0660

16
F[C@@H]1CCC[C@H](Cl)O1 conformer 2, 2.92 kcal/mol
F -2.4960 0.8385 0.8963
C -1.2227 0.3729 0.7959
C -0.3522 1.3561 0.0553
C 1.0272 0.7384 -0.1575
C 0.8979 -0.6358 -0.8103
C -0.0704 -1.4724 -0.0026
Cl -0.3487 -3.0464 -0.7624
O -1.3241 -0.8441 0.1021
H -0.8548 0.1855 1.8127
H -0.8346 1.5663 -0.8997
H -0.2900 2.2828 0.6240
H 1.6451 1.3915 -0.7710
H 1.5347 0.6369 0.8056
H 0.5026 -0.5469 -1.8226
H 1.8601 -1.1427 -0.8615
H 0.3260 -1.6807 0.9957

16
F[C@@H]1CCC[C@H](Cl)O1 conformer 3, 4.13 kcal/mol
F -1.4898 -0.0958 1.5287
C -0.8065 0.9249 0.8773
C -0.9975 0.7501 -0.6081
C -0.4212 -0.5935 -1.0776
C 0.6518 -1.1078 -0.1088
C 1.3795 0.0553 0.5228
Cl 2.6230 -0.5265 1.6554
O 0.5274 0.9101 1.2567
H -1.2123 1.8572 1.2610
H -0.4872 1.5830 -1.0935
H -2.0565 0.8354 -0.8415
H -1.2123 -1.3357 -1.1534
H 0.0009 -0.4731 -2.0743
H 1.3770 -1.7371 -0.6198
H 0.2028 -1.6919 0.6918
H 1.9210 0.6452 -0.2166

COC(=O)CC(=S)OCC(C)C:

conformer	shape	relative energy (kcal/mol)
1	C1-O2-C3-O4 0°; O2-C3-C5-C6 178°; C3-C5-C6-S7 106°; C5-C6-O8-C9 176°; C6-O8-C9-C10 -84°	0.00
2	C1-O2-C3-O4 1°; O2-C3-C5-C6 -176°; C3-C5-C6-S7 -109°; C5-C6-O8-C9 -176°; C6-O8-C9-C10 174°	0.20
3	C1-O2-C3-O4 1°; O2-C3-C5-C6 -179°; C3-C5-C6-S7 -102°; C5-C6-O8-C9 -176°; C6-O8-C9-C10 -180°	0.42
4	C1-O2-C3-O4 1°; O2-C3-C5-C6 41°; C3-C5-C6-S7 -127°; C5-C6-O8-C9 -178°; C6-O8-C9-C10 174°	0.42
5	C1-O2-C3-O4 1°; O2-C3-C5-C6 -178°; C3-C5-C6-S7 -105°; C5-C6-O8-C9 -176°; C6-O8-C9-C10 178°	0.52

O=[N+]([O-])[C@@H]1CCCC[C@@H]1O:

conformer	shape	relative energy (kcal/mol)
1	O1-N2-C4-C5 -69°; C8-C9-O10-H21 178°; N2 on C4 equatorial; O10 on C9 axial; hydrogen bond O10-H···O3 2.06 Å	0.00
2	O1-N2-C4-C5 -48°; C8-C9-O10-H21 -65°; N2 on C4 axial; O10 on C9 equatorial; hydrogen bond O10-H···O3 2.05 Å	1.35
3	O1-N2-C4-C5 -178°; C8-C9-O10-H21 82°; N2 on C4 equatorial; O10 on C9 axial	2.43
4	O1-N2-C4-C5 11°; C8-C9-O10-H21 -56°; N2 on C4 equatorial; O10 on C9 axial	3.16

O=[N+]([O-])[C@@H]1CCCC[C@H]1O:

conformer	shape	relative energy (kcal/mol)
1	O1-N2-C4-C5 112°; C8-C9-O10-H21 -169°; N2 on C4 equatorial; O10 on C9 equatorial; hydrogen bond O10-H···O1 2.21 Å	0.00
2	O1-N2-C4-C5 64°; C8-C9-O10-H21 54°; N2 on C4 equatorial; O10 on C9 equatorial	2.32
3	O1-N2-C4-C5 133°; C8-C9-O10-H21 -61°; N2 on C4 axial; O10 on C9 axial	3.62
4	O1-N2-C4-C5 138°; C8-C9-O10-H21 40°; N2 on C4 axial; O10 on C9 axial	4.40